**Tautomers, computed (isolated molecules, 298.15 K, ±0.6 kcal/mol)**

{"tautomer_a": "COC(=O)C(=O)CCC(=O)P(C)C", "tautomer_b": "COC(O)=C(O)C=CC(=O)P(C)C", "delta_h_a_to_b_kcal_per_mol": 22.9, "delta_g_a_to_b_kcal_per_mol": 23.5, "b_at_equilibrium": "<1"}
{"tautomer_a": "COC(=O)C(=O)CCC(=O)P(C)C", "tautomer_b": "COC(=O)C(O)=CCC(=O)P(C)C", "delta_h_a_to_b_kcal_per_mol": 2.5, "delta_g_a_to_b_kcal_per_mol": 2.9, "b_at_equilibrium": "<1"}
{"tautomer_a": "COC(=O)C(=O)CCC(=O)P(C)C", "tautomer_b": "COC(=O)C(=O)CC=C(O)P(C)C", "delta_h_a_to_b_kcal_per_mol": 9.3, "delta_g_a_to_b_kcal_per_mol": 9.9, "b_at_equilibrium": "<1"}
{"tautomer_a": "COC(=O)C(=O)CCC(=O)P(C)C", "tautomer_b": "COC(=O)C(O)=CC=C(O)P(C)C", "delta_h_a_to_b_kcal_per_mol": 5.5, "delta_g_a_to_b_kcal_per_mol": 6.6, "b_at_equilibrium": "<1"}